# Computed bond strengths of COP(OC)OCC(C)=O (gas phase, 298.15 K, machine-learned potential, ±0.5 kcal/mol)

bond  radicals formed                            bond dissociation enthalpy (kcal/mol)
C-O   COP([O])OC + [CH2]C(C)=O                   52.0
C-O   methyl radical ([CH3]) + COP([O])OCC(C)=O  57.9
C-C   [CH2]OP(OC)OC + acetyl radical (C[C]=O)    81.0
C-C   COP(OC)OC[C]=O + methyl radical ([CH3])    84.8
C-H   COP(OC)O[CH]C(C)=O + hydrogen atom ([H])   86.5
O-P   CO[P]OC + CC(=O)C[O]                       95.2
O-P   methoxy radical (C[O]) + CO[P]OCC(C)=O     96.0
C-H   [CH2]C(=O)COP(OC)OC + hydrogen atom ([H])  96.3
C-H   [CH2]OP(OC)OCC(C)=O + hydrogen atom ([H])  98.3